Calculated positions (Å), a relaxed molecule. Atoms in the order of the SMILES, hydrogens last

## C=CC[C@@H](c1ccccc1)C(F)(F)F

25
C=CC[C@@H](c1ccccc1)C(F)(F)F
C 1.776 -2.420 1.904
C 0.830 -1.609 1.432
C 0.798 -0.133 1.680
C 0.887 0.659 0.367
C -0.257 0.371 -0.579
C -1.586 0.531 -0.185
C -2.621 0.244 -1.068
C -2.342 -0.214 -2.352
C -1.021 -0.381 -2.749
C 0.013 -0.089 -1.866
C 1.011 2.142 0.651
F -0.029 2.623 1.347
F 2.113 2.405 1.369
F 1.098 2.857 -0.473
H 2.588 -2.042 2.513
H 1.760 -3.480 1.698
H 0.032 -2.017 0.823
H -0.129 0.138 2.190
H 1.624 0.149 2.331
H 1.819 0.394 -0.134
H -1.818 0.888 0.808
H -3.645 0.378 -0.752
H -3.148 -0.438 -3.035
H -0.793 -0.739 -3.744
H 1.041 -0.217 -2.179

Bonds of each atom but hydrogen, with their lengths:
C1: C2 1.332, H15 1.083, H16 1.080
C2: C1 1.332, C3 1.497, H17 1.084
C3: C2 1.497, C4 1.536, H18 1.092, H19 1.089
C4: C3 1.536, C5 1.512, C11 1.515, H20 1.091
C5: C4 1.512, C6 1.395, C10 1.393
C6: C5 1.395, C7 1.390, H21 1.080
C7: C6 1.390, C8 1.391, H22 1.080
C8: C7 1.391, C9 1.389, H23 1.080
C9: C8 1.389, C10 1.391, H24 1.082
C10: C5 1.393, C9 1.391, H25 1.082
C11: C4 1.515, F12 1.341, F13 1.341, F14 1.335
F12: C11 1.341
F13: C11 1.341
F14: C11 1.335

Double bond: C1=C2
Aromatic bonds: C5:C6, C5:C10, C6:C7, C7:C8, C8:C9, C9:C10

Angles: C1–C2–C3 124°, C2–C3–C4 111°, C3–C4–C5 113°, C3–C4–C11 110°, C5–C4–C11 111°, C4–C5–C6 121°, C4–C5–C10 120°, C6–C5–C10 119°, C5–C6–C7 120°, C6–C7–C8 120°, C7–C8–C9 120°, C8–C9–C10 120°, C5–C10–C9 121°, C4–C11–F12 113°, C4–C11–F13 111°, C4–C11–F14 112°, F12–C11–F13 107°, F12–C11–F14 107°, F13–C11–F14 107°